A relaxed molecule, computed positions (Å). Atoms in the order of the SMILES, hydrogens last

C=C(/C=C/c1ccc(C)cc1)CO

Double bonds: C1=C2, C3=C4
Aromatic bonds: C5:C6, C5:C11, C6:C7, C7:C8, C8:C10, C10:C11

atom	x (Å)	y (Å)	z (Å)
C1	3.975	1.702	0.254
C2	2.815	1.400	0.862
C3	1.753	0.709	0.139
C4	0.552	0.399	0.656
C5	-0.522	-0.315	-0.037
C6	-1.784	-0.383	0.561
C7	-2.841	-1.035	-0.060
C8	-2.674	-1.651	-1.299
C9	-3.810	-2.380	-1.958
C10	-1.413	-1.589	-1.895
C11	-0.356	-0.938	-1.279
C12	2.615	1.766	2.308
O13	1.564	2.702	2.508
H14	4.770	2.204	0.785
H15	4.150	1.441	-0.781
H16	1.986	0.443	-0.886
H17	0.321	0.723	1.663
H18	-1.935	0.090	1.522
H19	-3.808	-1.065	0.424
H20	-3.952	-3.364	-1.508
H21	-4.744	-1.831	-1.849
H22	-3.620	-2.524	-3.020
H23	-1.259	-2.061	-2.857
H24	0.609	-0.920	-1.769
H25	2.333	0.886	2.885
H26	3.555	2.148	2.713
H27	1.722	3.446	1.923